## Computed tautomers (gas phase, 298.15 K, ±0.4 kcal/mol)

tautomer A             tautomer B             ΔH (A to B) (kcal/mol)  ΔG (A to B) (kcal/mol)
N=C(O)C(=C=O)CF        NC(=O)C(=C=O)CF        -15.2                   -14.9
NCC1=COCC1=S           NCc1cocc1S             -4.8                    -4.7
COC(O)=CCBr            COC(=O)CCBr            -23.4                   -23.8
NCC(N)C(O)=NCS         NCC(N)C(=O)NCS         -14.5                   -14.4
NCC(N)=C(O)NCS         NCC(N)C(=O)NCS         -26.5                   -26.1
N=C(CN)C(O)NCS         NCC(N)C(=O)NCS         -22.4                   -22.0
N=CC(N)C(O)NCS         NCC(N)C(=O)NCS         -24.5                   -24.8
CC1(C(=N)O)OCCO1       CC1(C(N)=O)OCCO1       -11.5                   -11.8
C=C(O)C(C)N=[N+]=[N-]  CC(=O)C(C)N=[N+]=[N-]  -11.0                   -11.9
CC(O)=C(C)N=[N+]=[N-]  CC(=O)C(C)N=[N+]=[N-]  -4.9                    -5.1
CCC1C=C(O)C(O)O1       CCC1CC(O)C(=O)O1       -22.6                   -22.4
CCC1CC(=O)C(O)O1       CCC1CC(O)C(=O)O1       -14.2                   -13.8
CCC1CC(O)=C(O)O1       CCC1CC(O)C(=O)O1       -27.8                   -26.9
COCN(C)CC=N            COCN(C)C=CN            -0.4                    -0.5